## Computed bond lengths and angles (gas phase, atoms numbered as in the SMILES, hydrogens last)

### C#Cc1cccc(C(=O)CC(N)=O)c1

bond: length (Å)
- C1#C2: 1.207
- C2-C3: 1.431
- C3:C4: 1.401
- C4:C5: 1.387
- C5:C6: 1.391
- C6:C7: 1.396
- C7-C8: 1.488
- C8=O9: 1.217
- C8-C10: 1.516
- C10-C11: 1.525
- C11-N12: 1.355
- C11=O13: 1.215
- C7:C14: 1.394
- C14:C3: 1.393
- C1-H15: 1.062
- C4-H16: 1.080
- C5-H17: 1.080
- C6-H18: 1.081
- C10-H19: 1.088
- C10-H20: 1.084
- N12-H21: 1.004
- N12-H22: 1.005
- C14-H23: 1.080

angle: value (degrees)
- C1-C2-C3: 179.9
- C2-C3-C4: 120.2
- C2-C3-C14: 120.4
- C4-C3-C14: 119.3
- C3-C4-C5: 120.3
- C4-C5-C6: 120.3
- C5-C6-C7: 119.7
- C6-C7-C8: 121.6
- C6-C7-C14: 120.1
- C8-C7-C14: 118.2
- C7-C8-O9: 121.5
- C7-C8-C10: 118.7
- O9-C8-C10: 119.8
- C8-C10-C11: 110.0

### C#Cc1cccc(C(=O)CC=C)c1

bond: length (Å)
- C1#C2: 1.207
- C2-C3: 1.431
- C3:C4: 1.397
- C4:C5: 1.390
- C5:C6: 1.387
- C6:C7: 1.397
- C7-C8: 1.497
- C8=O9: 1.213
- C8-C10: 1.517
- C10-C11: 1.494
- C11=C12: 1.331
- C7:C13: 1.392
- C13:C3: 1.398
- C1-H14: 1.062
- C4-H15: 1.080
- C5-H16: 1.080
- C6-H17: 1.080
- C10-H18: 1.092
- C10-H19: 1.095
- C11-H20: 1.082
- C12-H21: 1.082
- C12-H22: 1.080
- C13-H23: 1.080

angle: value (degrees)
- C1-C2-C3: 179.5
- C2-C3-C4: 120.6
- C2-C3-C13: 120.0
- C4-C3-C13: 119.4
- C3-C4-C5: 120.1
- C4-C5-C6: 120.3
- C5-C6-C7: 120.2
- C6-C7-C8: 118.2
- C6-C7-C13: 119.6
- C8-C7-C13: 122.2
- C7-C8-O9: 120.4
- C7-C8-C10: 118.2
- O9-C8-C10: 121.4
- C8-C10-C11: 112.7

### C#Cc1cccc(C(=O)CO)c1

bond: length (Å)
- C1#C2: 1.207
- C2-C3: 1.430
- C3:C4: 1.398
- C4:C5: 1.390
- C5:C6: 1.387
- C6:C7: 1.396
- C7-C8: 1.486
- C8=O9: 1.216
- C8-C10: 1.515
- C10-O11: 1.396
- C7:C12: 1.392
- C12:C3: 1.397
- C1-H13: 1.062
- C4-H14: 1.080
- C5-H15: 1.080
- C6-H16: 1.080
- C10-H17: 1.095
- C10-H18: 1.095
- O11-H19: 0.967
- C12-H20: 1.081

angle: value (degrees)
- C1-C2-C3: 179.9
- C2-C3-C4: 120.5
- C2-C3-C12: 120.2
- C4-C3-C12: 119.3
- C3-C4-C5: 120.3
- C4-C5-C6: 120.2
- C5-C6-C7: 120.0
- C6-C7-C8: 118.6
- C6-C7-C12: 119.9
- C8-C7-C12: 121.4
- C7-C8-O9: 121.7
- C7-C8-C10: 119.6
- O9-C8-C10: 118.7
- C8-C10-O11: 110.8

### C#Cc1cccc(C(=O)CS(C)(=O)=O)c1

bond: length (Å)
- C1#C2: 1.207
- C2-C3: 1.431
- C3:C4: 1.401
- C4:C5: 1.387
- C5:C6: 1.390
- C6:C7: 1.395
- C7-C8: 1.486
- C8=O9: 1.215
- C8-C10: 1.518
- C10-S11: 1.787
- S11-C12: 1.762
- S11=O13: 1.432
- S11=O14: 1.434
- C7:C15: 1.395
- C15:C3: 1.393
- C1-H16: 1.062
- C4-H17: 1.080
- C5-H18: 1.080
- C6-H19: 1.079
- C10-H20: 1.088
- C10-H21: 1.088
- C12-H22: 1.088
- C12-H23: 1.085
- C12-H24: 1.086
- C15-H25: 1.080

angle: value (degrees)
- C1-C2-C3: 179.9
- C2-C3-C4: 120.3
- C2-C3-C15: 120.4
- C4-C3-C15: 119.3
- C3-C4-C5: 120.3
- C4-C5-C6: 120.3
- C5-C6-C7: 119.7
- C6-C7-C8: 122.5
- C6-C7-C15: 120.0
- C8-C7-C15: 117.5
- C7-C8-O9: 121.7
- C7-C8-C10: 119.7
- O9-C8-C10: 118.6
- C8-C10-S11: 112.6

### C=CCC(=O)c1cccc(C(=O)O)c1

bond: length (Å)
- C1=C2: 1.331
- C2-C3: 1.503
- C3-C4: 1.518
- C4=O5: 1.214
- C4-C6: 1.496
- C6:C7: 1.398
- C7:C8: 1.387
- C8:C9: 1.392
- C9:C10: 1.392
- C10-C11: 1.483
- C11=O12: 1.205
- C11-O13: 1.348
- C10:C14: 1.393
- C14:C6: 1.390
- C1-H15: 1.083
- C1-H16: 1.080
- C2-H17: 1.084
- C3-H18: 1.089
- C3-H19: 1.089
- C7-H20: 1.080
- C8-H21: 1.080
- C9-H22: 1.079
- O13-H23: 0.965
- C14-H24: 1.079

angle: value (degrees)
- C1-C2-C3: 124.5
- C2-C3-C4: 110.4
- C3-C4-O5: 120.4
- C3-C4-C6: 119.2
- O5-C4-C6: 120.4
- C4-C6-C7: 118.4
- C4-C6-C14: 122.3
- C7-C6-C14: 119.3
- C6-C7-C8: 120.5
- C7-C8-C9: 120.1
- C8-C9-C10: 119.6
- C9-C10-C11: 122.2
- C9-C10-C14: 120.3
- C11-C10-C14: 117.5

### C=CCC(=O)c1cccc(C=C)c1

bond: length (Å)
- C1=C2: 1.331
- C2-C3: 1.494
- C3-C4: 1.518
- C4=O5: 1.214
- C4-C6: 1.496
- C6:C7: 1.393
- C7:C8: 1.393
- C8:C9: 1.385
- C9:C10: 1.402
- C10-C11: 1.469
- C11=C12: 1.336
- C10:C13: 1.392
- C13:C6: 1.396
- C1-H14: 1.080
- C1-H15: 1.082
- C2-H16: 1.082
- C3-H17: 1.092
- C3-H18: 1.095
- C7-H19: 1.080
- C8-H20: 1.081
- C9-H21: 1.081
- C11-H22: 1.084
- C12-H23: 1.081
- C12-H24: 1.079
- C13-H25: 1.082

angle: value (degrees)
- C1-C2-C3: 123.5
- C2-C3-C4: 112.8
- C3-C4-O5: 121.2
- C3-C4-C6: 118.2
- O5-C4-C6: 120.7
- C4-C6-C7: 122.5
- C4-C6-C13: 118.1
- C7-C6-C13: 119.4
- C6-C7-C8: 119.7
- C7-C8-C9: 120.4
- C8-C9-C10: 120.7
- C9-C10-C11: 122.9
- C9-C10-C13: 118.3
- C11-C10-C13: 118.9